# Bond lengths and angles, calculated (isolated molecules, atoms numbered as in the SMILES, hydrogens last)

## OB(O)c1nccc(C2CCC2)n1

bond	length (Å)
O1-B2	1.352
B2-O3	1.351
B2-C4	1.587
C4:N5	1.343
N5:C6	1.334
C6:C7	1.386
C7:C8	1.392
C8-C9	1.492
C9-C10	1.550
C10-C11	1.543
C11-C12	1.543
C8:N13	1.339
N13:C4	1.340
C12-C9	1.550
O1-H14	0.962
O3-H15	0.963
C6-H16	1.083
C7-H17	1.080
C9-H18	1.090
C10-H19	1.087
C10-H20	1.089
C11-H21	1.089
C11-H22	1.087
C12-H23	1.088
C12-H24	1.087

angle	value (degrees)
O1-B2-O3	120.4
O1-B2-C4	119.7
O3-B2-C4	119.9
B2-C4-N5	117.2
B2-C4-N13	117.2
N5-C4-N13	125.5
C4-N5-C6	116.3
N5-C6-C7	122.2
C6-C7-C8	117.8
C7-C8-C9	122.3
C7-C8-N13	120.3
C9-C8-N13	117.4
C8-C9-C10	118.2
C8-C9-C12	118.4

## OB(O)c1nccc([C@@H]2CO2)n1

bond	length (Å)
O1-B2	1.350
B2-O3	1.351
B2-C4	1.588
C4:N5	1.341
N5:C6	1.335
C6:C7	1.385
C7:C8	1.390
C8-C9	1.483
C9-C10	1.467
C10-O11	1.426
C8:N12	1.334
N12:C4	1.343
O11-C9	1.424
O1-H13	0.962
O3-H14	0.962
C6-H15	1.082
C7-H16	1.079
C9-H17	1.083
C10-H18	1.083
C10-H19	1.081

angle	value (degrees)
O1-B2-O3	120.4
O1-B2-C4	119.7
O3-B2-C4	119.9
B2-C4-N5	117.3
B2-C4-N12	117.4
N5-C4-N12	125.3
C4-N5-C6	116.7
N5-C6-C7	122.4
C6-C7-C8	116.8
C7-C8-C9	121.8
C7-C8-N12	121.7
C9-C8-N12	116.4
C8-C9-C10	120.2
C8-C9-O11	116.1

## OB(O)c1nccc(Cc2ccccc2)n1

bond	length (Å)
O1-B2	1.351
B2-O3	1.351
B2-C4	1.587
C4:N5	1.343
N5:C6	1.332
C6:C7	1.387
C7:C8	1.390
C8-C9	1.509
C9-C10	1.502
C10:C11	1.394
C11:C12	1.391
C12:C13	1.390
C13:C14	1.391
C14:C15	1.390
C8:N16	1.339
N16:C4	1.340
C15:C10	1.395
O1-H17	0.962
O3-H18	0.963
C6-H19	1.082
C7-H20	1.079
C9-H21	1.091
C9-H22	1.091
C11-H23	1.083
C12-H24	1.081
C13-H25	1.081
C14-H26	1.081
C15-H27	1.083

angle	value (degrees)
O1-B2-O3	120.4
O1-B2-C4	119.9
O3-B2-C4	119.7
B2-C4-N5	117.2
B2-C4-N16	117.3
N5-C4-N16	125.5
C4-N5-C6	116.2
N5-C6-C7	122.5
C6-C7-C8	117.4
C7-C8-C9	123.5
C7-C8-N16	120.6
C9-C8-N16	115.9
C8-C9-C10	114.6
C9-C10-C11	120.7

## OB(O)c1ncccn1

bond	length (Å)
O1-B2	1.351
B2-O3	1.351
B2-C4	1.588
C4:N5	1.343
N5:C6	1.333
C6:C7	1.387
C7:C8	1.387
C8:N9	1.333
N9:C4	1.343
O1-H10	0.962
O3-H11	0.962
C6-H12	1.082
C7-H13	1.079
C8-H14	1.082

angle	value (degrees)
O1-B2-O3	120.5
O1-B2-C4	119.8
O3-B2-C4	119.8
B2-C4-N5	117.3
B2-C4-N9	117.3
N5-C4-N9	125.4
C4-N5-C6	116.8
N5-C6-C7	122.1
C6-C7-C8	116.9
C7-C8-N9	122.1
C8-N9-C4	116.8

## OCCc1ccnc(CF)n1

bond	length (Å)
O1-C2	1.409
C2-C3	1.524
C3-C4	1.502
C4:C5	1.391
C5:C6	1.385
C6:N7	1.334
N7:C8	1.332
C8-C9	1.505
C9-F10	1.372
C8:N11	1.327
N11:C4	1.341
O1-H12	0.965
C2-H13	1.088
C2-H14	1.095
C3-H15	1.093
C3-H16	1.092
C5-H17	1.080
C6-H18	1.082
C9-H19	1.090
C9-H20	1.089

angle	value (degrees)
O1-C2-C3	112.6
C2-C3-C4	113.5
C3-C4-C5	122.3
C3-C4-N11	117.3
C5-C4-N11	120.4
C4-C5-C6	117.4
C5-C6-N7	122.5
C6-N7-C8	115.5
N7-C8-C9	114.5
N7-C8-N11	127.0
C9-C8-N11	118.5
C8-C9-F10	111.6
C8-N11-C4	117.2

## OCCc1nccc(-c2ccco2)n1

bond	length (Å)
O1-C2	1.412
C2-C3	1.521
C3-C4	1.503
C4:N5	1.340
N5:C6	1.336
C6:C7	1.381
C7:C8	1.395
C8-C9	1.450
C9:C10	1.361
C10:C11	1.426
C11:C12	1.357
C12:O13	1.356
C8:N14	1.338
N14:C4	1.334
O13:C9	1.364
O1-H15	0.965
C2-H16	1.095
C2-H17	1.088
C3-H18	1.090
C3-H19	1.093
C6-H20	1.082
C7-H21	1.078
C10-H22	1.075
C11-H23	1.075
C12-H24	1.074

angle	value (degrees)
O1-C2-C3	112.7
C2-C3-C4	114.0
C3-C4-N5	117.7
C3-C4-N14	116.8
N5-C4-N14	125.5
C4-N5-C6	116.5
N5-C6-C7	122.7
C6-C7-C8	116.4
C7-C8-C9	122.0
C7-C8-N14	121.8
C9-C8-N14	116.2
C8-C9-C10	132.2
C8-C9-O13	117.4
C10-C9-O13	110.4